Computed forces (±0.009 eV/Å), one bond to hydrogen stretched or pressed. Atoms in the order of the SMILES, hydrogens last

| molecule | bond | relaxed length (Å) | length (Å) | force on H, away from its neighbour (eV/Å) | energy above the relaxed shape (eV) |
| --- | --- | --- | --- | --- | --- |
| CS(=O)(=O)[C@H]1CCC=C[C@@H]1C(F)(F)F | C6–H20 | 1.086 | 1.411 | -4.608 | 1.012 |
| Clc1ccc(C2=CCC[C@H]2C2CC2)cc1 | C9–H21 | 1.089 | 0.959 | 6.332 | 0.364 |
| CC(C)[C@@H]1C=C[C@H](C(F)F)C=C1 | C3–H17 | 1.091 | 1.418 | -4.439 | 0.985 |